Effects of one substituent (calculated, isolated molecules, 298.15 K, machine-learned potential, ±2 kJ/mol):

**Bond dissociation enthalpy**

substituent: molecule | product | bond dissociation enthalpy (kJ/mol)
2-furyl: COCC(O)c1ccco1 | COC[CH]c1ccco1 + [OH] | 342
vinyl: C=CC(O)COC | C=C[CH]COC + [OH] | 348
propynyl: CC#CC(O)COC | CC#C[CH]COC + [OH] | 351
trimethylsilyl: COCC(O)[Si](C)(C)C | COC[CH][Si](C)(C)C + [OH] | 375
H: COCCO | [CH2]COC + [OH] | 402
cyanomethyl: COCC(O)CC#N | COC[CH]CC#N + [OH] | 412
propargyl: C#CCC(O)COC | C#CC[CH]COC + [OH] | 413
aminomethyl: COCC(O)CN | COC[CH]CN + [OH] | 415

**Proton affinity**

substituent: molecule | product | proton affinity (kJ/mol)
nitro: O=CCNS(=O)(=O)c1cccc([N+](=O)[O-])c1 | O=CCNS(=O)(=[OH+])c1cccc([N+](=O)[O-])c1 | 818
mercapto: O=CCNS(=O)(=O)c1cccc(S)c1 | O=CCNS(=O)(=[OH+])c1cccc(S)c1 | 847
carbamoyl: NC(=O)c1cccc(S(=O)(=O)NCC=O)c1 | NC(=O)c1cccc(S(=O)(=[OH+])NCC=O)c1 | 849
hydroxy: O=CCNS(=O)(=O)c1cccc(O)c1 | O=CCNS(=O)(=[OH+])c1cccc(O)c1 | 852
vinyl: C=Cc1cccc(S(=O)(=O)NCC=O)c1 | C=Cc1cccc(S(=O)(=[OH+])NCC=O)c1 | 853
ethyl: CCc1cccc(S(=O)(=O)NCC=O)c1 | CCc1cccc(S(=O)(=[OH+])NCC=O)c1 | 855
aminomethyl: NCc1cccc(S(=O)(=O)NCC=O)c1 | NCc1cccc(S(=O)(=[OH+])NCC=O)c1 | 858
acetamido: CC(=O)Nc1cccc(S(=O)(=O)NCC=O)c1 | CC(=O)Nc1cccc(S(=O)(=[OH+])NCC=O)c1 | 863

substituent: molecule | product | proton affinity (kJ/mol)
trifluoromethyl: CC(O)(O)C(F)(F)F | CC(O)([OH2+])C(F)(F)F | 739
methylsulfonyl: CC(O)(O)S(C)(=O)=O | CC(O)([OH2+])S(C)(=O)=O | 769
fluoromethyl: CC(O)(O)CF | CC(O)([OH2+])CF | 778
carboxy: CC(O)(O)C(=O)O | CC(O)([OH2+])C(=O)O | 787
oxiranyl: CC(O)(O)C1CO1 | CC(O)([OH2+])C1CO1 | 804
acetyl: CC(=O)C(C)(O)O | CC(=O)C(C)(O)[OH2+] | 804
hydroxymethyl: CC(O)(O)CO | CC(O)([OH2+])CO | 804
2-hydroxyethyl: CC(O)(O)CCO | CC(O)([OH2+])CCO | 859